Computed bond dissociation enthalpy by substituent (isolated molecules, 298.15 K, ±2 kJ/mol)

substituent: molecule, product, bond dissociation enthalpy (kJ/mol)
- hydroxymethyl: CC(CCO)CC(N)=O, CC([CH]C(N)=O)CCO + [H], 389.8
- benzyl: CC(CCc1ccccc1)CC(N)=O, CC([CH]C(N)=O)CCc1ccccc1 + [H], 391.7
- methyl: CCC(C)CC(N)=O, CCC(C)[CH]C(N)=O + [H], 395.7
- hydroxy: CC(CO)CC(N)=O, CC([CH]C(N)=O)CO + [H], 396.0
- cyclopropyl: CC(CC(N)=O)CC1CC1, CC([CH]C(N)=O)CC1CC1 + [H], 396.1
- methylthio: CSCC(C)CC(N)=O, CSCC(C)[CH]C(N)=O + [H], 397.7
- acetoxy: CC(=O)OCC(C)CC(N)=O, CC(=O)OCC(C)[CH]C(N)=O + [H], 398.3
- acetyl: CC(=O)CC(C)CC(N)=O, CC(=O)CC(C)[CH]C(N)=O + [H], 399.2
- methoxy: COCC(C)CC(N)=O, COCC(C)[CH]C(N)=O + [H], 399.7
- carbamoyl: CC(CC(N)=O)CC(N)=O, CC([CH]C(N)=O)CC(N)=O + [H], 399.7
- carboxy: CC(CC(N)=O)CC(=O)O, CC([CH]C(N)=O)CC(=O)O + [H], 401.0
- dimethylamino: CC(CC(N)=O)CN(C)C, CC([CH]C(N)=O)CN(C)C + [H], 401.8

- dimethylphosphino: CP(C)CC(=S)OCB(O)O, CP(C)[CH]C(=S)OCB(O)O + [H], 363.9
- bromo: OB(O)COC(=S)CBr, OB(O)COC(=S)[CH]Br + [H], 370.1
- 2-hydroxyethyl: OCCCC(=S)OCB(O)O, OCC[CH]C(=S)OCB(O)O + [H], 376.1
- cyanomethyl: N#CCCC(=S)OCB(O)O, N#CC[CH]C(=S)OCB(O)O + [H], 378.5
- trimethylsilyl: C[Si](C)(C)CC(=S)OCB(O)O, C[Si](C)(C)[CH]C(=S)OCB(O)O + [H], 382.4
- H: CC(=S)OCB(O)O, [CH2]C(=S)OCB(O)O + [H], 384.8
- carboxy: O=C(O)CC(=S)OCB(O)O, O=C(O)[CH]C(=S)OCB(O)O + [H], 393.1

- dimethylamino: CN(C)c1ccc2ccc(C3CC3)cc2n1, CN(C)c1[c]cc2ccc(C3CC3)cc2n1 + [H], 462.6
- tert-butyl: CC(C)(C)c1ccc2ccc(C3CC3)cc2n1, CC(C)(C)c1[c]cc2ccc(C3CC3)cc2n1 + [H], 467.2
- vinyl: C=Cc1ccc2ccc(C3CC3)cc2n1, C=Cc1[c]cc2ccc(C3CC3)cc2n1 + [H], 469.1
- isopropyl: CC(C)c1ccc2ccc(C3CC3)cc2n1, CC(C)c1[c]cc2ccc(C3CC3)cc2n1 + [H], 471.2
- methyl: Cc1ccc2ccc(C3CC3)cc2n1, Cc1[c]cc2ccc(C3CC3)cc2n1 + [H], 471.5
- cyclopropyl: c1cc2ccc(C3CC3)nc2cc1C1CC1, [c]1cc2ccc(C3CC3)cc2nc1C1CC1 + [H], 472.8
- H: c1cnc2cc(C3CC3)ccc2c1, [c]1cnc2cc(C3CC3)ccc2c1 + [H], 474.3
- bromo: Brc1ccc2ccc(C3CC3)cc2n1, Brc1[c]cc2ccc(C3CC3)cc2n1 + [H], 478.5
- trifluoromethyl: FC(F)(F)c1ccc2ccc(C3CC3)cc2n1, FC(F)(F)c1[c]cc2ccc(C3CC3)cc2n1 + [H], 479.1
- chloro: Clc1ccc2ccc(C3CC3)cc2n1, Clc1[c]cc2ccc(C3CC3)cc2n1 + [H], 479.2
- fluoro: Fc1ccc2ccc(C3CC3)cc2n1, Fc1[c]cc2ccc(C3CC3)cc2n1 + [H], 481.5
- carbamoyl: NC(=O)c1ccc2ccc(C3CC3)cc2n1, NC(=O)c1[c]cc2ccc(C3CC3)cc2n1 + [H], 484.2